Enthalpies of homolysis, calculated (gas phase, 298.15 K, some bonds left out, from a machine-learned potential, ±0.5 kcal/mol):

C=CCOC(C=C)C(=C)C

| bond | radicals formed | enthalpy of homolysis (kcal/mol) |
| --- | --- | --- |
| C-O | C=CC[O] + C=C[CH]C(=C)C | 63.8 |
| C-O | allyl radical, [CH2]C=C + C=CC([O])C(=C)C | 72.5 |
| C-H | C=CCO[C](C=C)C(=C)C + hydrogen atom, [H] | 77.7 |
| C-H | C=C[CH]OC(C=C)C(=C)C + hydrogen atom, [H] | 80.3 |
| C-C | C=C[CH]OCC=C + C=[C]C | 80.5 |
| C-H | [CH2]C(=C)C(C=C)OCC=C + hydrogen atom, [H] | 89.4 |
| C-C | vinyl radical, [CH]=C + [CH2]OC(C=C)C(=C)C | 97.4 |
| C-C | C=[C]C(C=C)OCC=C + methyl radical, [CH3] | 101.8 |
| C-H | C=[C]COC(C=C)C(=C)C + hydrogen atom, [H] | 108.7 |
| C-H | C=[C]C(OCC=C)C(=C)C + hydrogen atom, [H] | 109.9 |
| C-H | [CH]=CCOC(C=C)C(=C)C + hydrogen atom, [H] | 111.6 |
| C-H | [CH]=CC(OCC=C)C(=C)C + hydrogen atom, [H] | 111.7 |
| C-H | [CH]=C(C)C(C=C)OCC=C + hydrogen atom, [H] | 111.8 |

C=CCOC(C=C)C(=O)OC

| bond | radicals formed | enthalpy of homolysis (kcal/mol) |
| --- | --- | --- |
| C-O | C=CC[O] + C=C[CH]C(=O)OC | 65.7 |
| C-C | C=C[CH]OCC=C + CO[C]=O | 72.4 |
| C-O | allyl radical, [CH2]C=C + C=CC([O])C(=O)OC | 73.1 |
| C-H | C=CCO[C](C=C)C(=O)OC + hydrogen atom, [H] | 76.7 |
| C-H | C=C[CH]OC(C=C)C(=O)OC + hydrogen atom, [H] | 81.9 |
| C-C | C=CCO[CH]C(=O)OC + vinyl radical, [CH]=C | 88.9 |
| C-C | vinyl radical, [CH]=C + [CH2]OC(C=C)C(=O)OC | 98.3 |
| C-O | C=CCOC([C]=O)C=C + methoxy radical, C[O] | 99.2 |
| C-H | [CH2]OC(=O)C(C=C)OCC=C + hydrogen atom, [H] | 100.1 |
| C-H | C=[C]COC(C=C)C(=O)OC + hydrogen atom, [H] | 109.3 |
| C-H | C=[C]C(OCC=C)C(=O)OC + hydrogen atom, [H] | 110.8 |
| C-H | [CH]=CCOC(C=C)C(=O)OC + hydrogen atom, [H] | 111.2 |
| C-H | [CH]=CC(OCC=C)C(=O)OC + hydrogen atom, [H] | 112.1 |

C=CCOC(C=C)C(C)C

| bond | radicals formed | enthalpy of homolysis (kcal/mol) |
| --- | --- | --- |
| C-C | C=C[CH]OCC=C + isopropyl radical, C[CH]C | 70.6 |
| C-O | allyl radical, [CH2]C=C + C=CC([O])C(C)C | 71.6 |
| C-O | C=CC[O] + C=C[CH]C(C)C | 73.5 |
| C-H | C=C[CH]OC(C=C)C(C)C + hydrogen atom, [H] | 80.3 |
| C-H | C=CCO[C](C=C)C(C)C + hydrogen atom, [H] | 84.0 |
| C-C | C=CCOC([CH]C)C=C + methyl radical, [CH3] | 89.7 |
| C-C | vinyl radical, [CH]=C + [CH2]OC(C=C)C(C)C | 96.9 |
| C-C | C=CCO[CH]C(C)C + vinyl radical, [CH]=C | 97.1 |
| C-H | C=CCOC(C=C)[C](C)C + hydrogen atom, [H] | 97.6 |
| C-H | [CH2]C(C)C(C=C)OCC=C + hydrogen atom, [H] | 101.7 |
| C-H | C=[C]COC(C=C)C(C)C + hydrogen atom, [H] | 108.5 |
| C-H | C=[C]C(OCC=C)C(C)C + hydrogen atom, [H] | 109.2 |
| C-H | [CH]=CC(OCC=C)C(C)C + hydrogen atom, [H] | 111.0 |
| C-H | [CH]=CCOC(C=C)C(C)C + hydrogen atom, [H] | 111.7 |

C=CCOC(C=C)C(F)F

| bond | radicals formed | enthalpy of homolysis (kcal/mol) |
| --- | --- | --- |
| C-O | C=CC[O] + C=C[CH]C(F)F | 72.7 |
| C-O | allyl radical, [CH2]C=C + C=CC([O])C(F)F | 73.3 |
| C-C | C=C[CH]OCC=C + F[CH]F | 75.6 |
| C-H | C=C[CH]OC(C=C)C(F)F + hydrogen atom, [H] | 82.1 |
| C-H | C=CCO[C](C=C)C(F)F + hydrogen atom, [H] | 84.9 |
| C-C | C=CCO[CH]C(F)F + vinyl radical, [CH]=C | 97.0 |
| C-C | vinyl radical, [CH]=C + [CH2]OC(C=C)C(F)F | 98.0 |
| C-H | C=CCOC(C=C)[C](F)F + hydrogen atom, [H] | 102.6 |
| C-H | C=[C]COC(C=C)C(F)F + hydrogen atom, [H] | 109.1 |
| C-H | C=[C]C(OCC=C)C(F)F + hydrogen atom, [H] | 110.4 |
| C-H | [CH]=CCOC(C=C)C(F)F + hydrogen atom, [H] | 111.3 |
| C-H | [CH]=CC(OCC=C)C(F)F + hydrogen atom, [H] | 112.1 |
| C-F | C=CCOC([CH]F)C=C + fluorine atom, [F] | 121.1 |

C=CCOC(C=C)C(N)=O

| bond | radicals formed | enthalpy of homolysis (kcal/mol) |
| --- | --- | --- |
| C-C | C=C[CH]OCC=C + N[C]=O | 69.6 |
| C-O | C=CC[O] + C=C[CH]C(N)=O | 69.7 |
| C-O | allyl radical, [CH2]C=C + C=CC([O])C(N)=O | 70.6 |
| C-H | C=CCO[C](C=C)C(N)=O + hydrogen atom, [H] | 79.7 |
| C-H | C=C[CH]OC(C=C)C(N)=O + hydrogen atom, [H] | 81.0 |
| C-C | C=CCO[CH]C(N)=O + vinyl radical, [CH]=C | 90.3 |
| C-C | vinyl radical, [CH]=C + [CH2]OC(C=C)C(N)=O | 97.8 |
| C-N | C=CCOC([C]=O)C=C + amino radical, [NH2] | 101.2 |
| C-H | C=[C]COC(C=C)C(N)=O + hydrogen atom, [H] | 109.6 |
| C-H | C=[C]C(OCC=C)C(N)=O + hydrogen atom, [H] | 110.5 |
| C-H | [CH]=CCOC(C=C)C(N)=O + hydrogen atom, [H] | 111.8 |
| C-H | [CH]=CC(OCC=C)C(N)=O + hydrogen atom, [H] | 112.0 |
| N-H | C=CCOC(C=C)C([NH])=O + hydrogen atom, [H] | 115.6 |

C=CCOC(C=C)C1CCC1

| bond | radicals formed | enthalpy of homolysis (kcal/mol) |
| --- | --- | --- |
| C-O | allyl radical, [CH2]C=C + C=CC([O])C1CCC1 | 71.5 |
| C-O | C=CC[O] + C=C[CH]C1CCC1 | 73.4 |
| C-C | C=C[CH]OCC=C + [CH]1CCC1 | 73.6 |
| C-H | C=C[CH]OC(C=C)C1CCC1 + hydrogen atom, [H] | 80.7 |
| C-H | C=CCO[C](C=C)C1CCC1 + hydrogen atom, [H] | 83.2 |
| C-C | C=CCO[CH]C1CCC1 + vinyl radical, [CH]=C | 96.4 |
| C-C | vinyl radical, [CH]=C + [CH2]OC(C=C)C1CCC1 | 97.1 |
| C-H | C=CCOC(C=C)[C]1CCC1 + hydrogen atom, [H] | 100.2 |
| C-H | C=CCOC(C=C)C1[CH]CC1 + hydrogen atom, [H] | 100.3 |
| C-H | C=CCOC(C=C)C1C[CH]C1 + hydrogen atom, [H] | 100.3 |
| C-H | C=[C]COC(C=C)C1CCC1 + hydrogen atom, [H] | 108.9 |
| C-H | C=[C]C(OCC=C)C1CCC1 + hydrogen atom, [H] | 109.3 |
| C-H | [CH]=CC(OCC=C)C1CCC1 + hydrogen atom, [H] | 111.2 |
| C-H | [CH]=CCOC(C=C)C1CCC1 + hydrogen atom, [H] | 111.7 |